Conformers, calculated (gas phase, atoms numbered as in the SMILES, hydrogens last, ±0.1 kcal/mol):

**CN(C)CC#CCC1CC1**

| conformer | shape | ΔE (kcal/mol) |
| --- | --- | --- |
| 1 | C1-N2-C4-C5 -62°; C6-C7-C8-C9 36° | 0.00 |
| 2 | C1-N2-C4-C5 -61°; C6-C7-C8-C9 -84° | 0.62 |
| 3 | C1-N2-C4-C5 -63°; C6-C7-C8-C9 -154° | 0.80 |
| 4 | C1-N2-C4-C5 -64°; C6-C7-C8-C9 37° | 0.93 |

**CN(C)CC#CCCN**

| conformer | shape | ΔE (kcal/mol) |
| --- | --- | --- |
| 1 | C1-N2-C4-C5 -63°; C6-C7-C8-N9 59°; C7-C8-N9-H22 61° | 0.00 |
| 2 | C1-N2-C4-C5 -62°; C6-C7-C8-N9 -59°; C7-C8-N9-H22 56° | 0.02 |
| 3 | C1-N2-C4-C5 -63°; C6-C7-C8-N9 59°; C7-C8-N9-H22 61° | 0.13 |
| 4 | C1-N2-C4-C5 62°; C6-C7-C8-N9 179°; C7-C8-N9-H22 -59° | 0.78 |
| 5 | C1-N2-C4-C5 -63°; C6-C7-C8-N9 179°; C7-C8-N9-H22 59° | 0.87 |

**CN(C)CC#CCS(C)(=O)=O**

| conformer | shape | ΔE (kcal/mol) |
| --- | --- | --- |
| 1 | C1-N2-C4-C5 63°; C6-C7-S8-C9 60° | 0.00 |
| 2 | C1-N2-C4-C5 61°; C6-C7-S8-C9 -59° | 0.01 |
| 3 | C1-N2-C4-C5 -173°; C6-C7-S8-C9 59° | 0.38 |
| 4 | C1-N2-C4-C5 62°; C6-C7-S8-C9 57° | 0.58 |
| 5 | C1-N2-C4-C5 -172°; C6-C7-S8-C9 -56° | 1.20 |

**COC(=O)CC#CCC(=O)OC**

| conformer | shape | ΔE (kcal/mol) |
| --- | --- | --- |
| 1 | C1-O2-C3-O4 0°; O2-C3-C5-C6 177°; C7-C8-C9-O10 -2°; C8-C9-O11-C12 180° | 0.00 |
| 2 | C1-O2-C3-O4 0°; O2-C3-C5-C6 -179°; C7-C8-C9-O10 6°; C8-C9-O11-C12 -179° | 0.00 |
| 3 | C1-O2-C3-O4 0°; O2-C3-C5-C6 179°; C7-C8-C9-O10 0°; C8-C9-O11-C12 -180° | 0.03 |
| 4 | C1-O2-C3-O4 0°; O2-C3-C5-C6 -180°; C7-C8-C9-O10 -124°; C8-C9-O11-C12 -179° | 0.32 |
| 5 | C1-O2-C3-O4 -1°; O2-C3-C5-C6 -64°; C7-C8-C9-O10 0°; C8-C9-O11-C12 -180° | 0.35 |